Computed positions (Å), relaxed molecules. Atoms in the order of the SMILES, hydrogens last

CO[C@@H]1C(=O)NC(=O)[C@@H]1c1ccccc1

atom  x (Å)   y (Å)   z (Å)
C1    0.455   2.294   -1.984
O2    0.381   1.415   -0.871
C3    -0.923  1.274   -0.366
C4    -1.243  2.514   0.475
O5    -1.584  3.601   0.081
N6    -0.981  2.177   1.787
C7    -0.677  0.835   1.984
O8    -0.324  0.355   3.026
C9    -0.951  0.130   0.657
C10   -0.093  -1.062  0.359
C11   1.283   -1.044  0.590
C12   2.060   -2.150  0.275
C13   1.474   -3.286  -0.276
C14   0.105   -3.314  -0.505
C15   -0.673  -2.205  -0.185
H16   1.492   2.296   -2.302
H17   -0.175  1.927   -2.798
H18   0.145   3.305   -1.720
H19   -1.647  1.150   -1.175
H20   -0.979  2.849   2.538
H21   -1.992  -0.199  0.736
H22   1.745   -0.164  1.014
H23   3.124   -2.126  0.460
H24   2.082   -4.147  -0.517
H25   -0.360  -4.194  -0.924
H26   -1.742  -2.231  -0.357

Cl[SiH2]OCCc1ccccc1

atom  x (Å)   y (Å)   z (Å)
Cl1   -0.539  2.287   3.568
Si2   -0.899  0.676   2.347
O3    -1.709  1.147   1.023
C4    -1.127  1.913   -0.026
C5    -0.961  1.050   -1.269
C6    -0.021  -0.096  -1.020
C7    1.359   0.103   -1.061
C8    2.236   -0.927  -0.744
C9    1.742   -2.175  -0.377
C10   0.368   -2.386  -0.340
C11   -0.506  -1.352  -0.660
H12   0.421   0.118   2.026
H13   -1.772  -0.256  3.062
H14   -0.156  2.314   0.282
H15   -1.789  2.753   -0.227
H16   -0.585  1.684   -2.075
H17   -1.941  0.679   -1.566
H18   1.750   1.072   -1.344
H19   3.303   -0.757  -0.783
H20   2.422   -2.977  -0.129
H21   -0.022  -3.354  -0.062
H22   -1.575  -1.516  -0.623

CC(=O)OCC(=O)OC(=O)Cc1ccc(C)cc1

atom  x (Å)   y (Å)   z (Å)
C1    -0.340  -1.520  1.637
C2    1.126   -1.353  1.405
O3    1.843   -2.085  0.774
O4    1.590   -0.234  2.015
C5    2.997   -0.071  1.926
C6    3.503   0.188   0.524
O7    4.612   -0.043  0.169
O8    2.578   0.702   -0.385
C9    1.930   1.856   -0.044
O10   2.209   2.502   0.925
C11   0.885   2.198   -1.074
C12   -0.284  1.243   -1.055
C13   -0.214  0.004   -1.692
C14   -1.307  -0.850  -1.692
C15   -2.499  -0.499  -1.056
C16   -3.685  -1.421  -1.085
C17   -2.558  0.734   -0.409
C18   -1.465  1.595   -0.406
H19   -0.868  -0.644  1.267
H20   -0.687  -2.410  1.124
H21   -0.529  -1.601  2.707
H22   3.236   0.791   2.539
H23   3.517   -0.957  2.283
H24   0.556   3.212   -0.867
H25   1.367   2.175   -2.052
H26   0.701   -0.292  -2.188
H27   -1.233  -1.808  -2.193
H28   -4.432  -1.123  -0.352
H29   -3.387  -2.447  -0.872
H30   -4.157  -1.415  -2.068
H31   -3.469  1.026   0.098
H32   -1.533  2.549   0.099

O=C1N[C@@H](c2ccc(F)cc2)[C@@H]1[C@@H]1CO1

C4 [C@@H]: H17, C5, C12 clockwise seen from N3

atom  x (Å)   y (Å)   z (Å)
O1    -3.318  -1.459  0.749
C2    -2.374  -0.874  0.296
N3    -2.197  0.407   -0.156
C4    -0.825  0.214   -0.629
C5    0.224   1.106   -0.035
C6    -0.022  1.876   1.098
C7    0.984   2.657   1.658
C8    2.234   2.645   1.069
F9    3.211   3.394   1.605
C10   2.514   1.890   -0.056
C11   1.497   1.123   -0.607
C12   -0.917  -1.237  -0.056
C13   -0.753  -2.343  -1.043
C14   -0.194  -3.633  -0.657
O15   0.600   -2.675  -1.367
H16   -2.866  1.142   -0.322
H17   -0.749  0.209   -1.718
H18   -1.004  1.867   1.548
H19   0.810   3.265   2.532
H20   3.505   1.911   -0.483
H21   1.697   0.521   -1.484
H22   -0.280  -1.388  0.815
H23   -1.415  -2.310  -1.904
H24   0.096   -3.791  0.373
H25   -0.454  -4.518  -1.223